Proton affinities, computed (isolated molecules, 298.15 K, ±2 kJ/mol)

N#CCC=CCCc1ccccc1

ion formed: atom; proton affinity (kJ/mol)
[NH+]#CCC=CCCc1ccccc1: N; 846.2

N#CCC=CC[N+](=O)[O-]

[NH+]#CCC=CC[N+](=O)[O-]: N; 774.5

NC(=O)CC=CCBr

NC(=[OH+])CC=CCBr: O; 894.4

NC(=O)CC=CCC(N)=O

NC(=O)CC=CCC(N)=[OH+]: O; 964.6

NC(=O)CC=CCCO

NC(=[OH+])CC=CCCO: O; 944.9

NC(=O)CC=CC[N+](=O)[O-]

NC(=[OH+])CC=CC[N+](=O)[O-]: O; 896.7

NCC=CCON=O

[NH3+]CC=CCON=O: N; 910.1

NCC=CCO[N+](=O)[O-]

[NH3+]CC=CCO[N+](=O)[O-]: N; 917.8